# Calculated bond dissociation enthalpy by substituent (isolated molecules, 298.15 K, from a machine-learned potential, ±2 kJ/mol)

substituent: molecule; product; bond dissociation enthalpy (kJ/mol)
- trimethylsilyl: C=CCCC(C=C)[Si](C)(C)C; [CH2]C=C + [CH2]C(C=C)[Si](C)(C)C; 302.3
- bromo: C=CCCC(Br)C=C; [CH2]C=C + [CH2]C(Br)C=C; 307.5
- dimethylamino: C=CCCC(C=C)N(C)C; [CH2]C=C + [CH2]C(C=C)N(C)C; 310.3
- aminomethyl: C=CCCC(C=C)CN; [CH2]C=C + [CH2]C(C=C)CN; 313.7
- mercapto: C=CCCC(S)C=C; [CH2]C=C + [CH2]C(S)C=C; 314.7
- benzyl: C=CCCC(C=C)Cc1ccccc1; [CH2]C=C + [CH2]C(C=C)Cc1ccccc1; 315.3
- formyl: C=CCCC(C=C)C=O; [CH2]C=C + [CH2]C(C=C)C=O; 315.3
- chloro: C=CCCC(Cl)C=C; [CH2]C=C + [CH2]C(Cl)C=C; 315.7
- isopropenyl: C=CCCC(C=C)C(=C)C; [CH2]C=C + [CH2]C(C=C)C(=C)C; 315.9
- vinyl: C=CCCC(C=C)C=C; [CH2]C=C + [CH2]C(C=C)C=C; 317.0
- acetyl: C=CCCC(C=C)C(C)=O; [CH2]C=C + [CH2]C(C=C)C(C)=O; 317.0
- 4-aminophenyl: C=CCCC(C=C)c1ccc(N)cc1; [CH2]C=C + [CH2]C(C=C)c1ccc(N)cc1; 318.4
- cyanomethyl: C=CCCC(C=C)CC#N; [CH2]C=C + [CH2]C(C=C)CC#N; 318.5
- 4-(trifluoromethyl)phenyl: C=CCCC(C=C)c1ccc(C(F)(F)F)cc1; [CH2]C=C + [CH2]C(C=C)c1ccc(C(F)(F)F)cc1; 318.6
- difluoromethyl: C=CCCC(C=C)C(F)F; [CH2]C=C + [CH2]C(C=C)C(F)F; 318.8
- 2-thienyl: C=CCCC(C=C)c1cccs1; [CH2]C=C + [CH2]C(C=C)c1cccs1; 320.0
- methoxy: C=CCCC(C=C)OC; [CH2]C=C + [CH2]C(C=C)OC; 320.2
- propynyl: C=CCCC(C#CC)C=C; [CH2]C=C + [CH2]C(C#CC)C=C; 320.3
- cyano: C=CCCC(C#N)C=C; [CH2]C=C + [CH2]C(C#N)C=C; 322.8
- trifluoromethoxy: C=CCCC(C=C)OC(F)(F)F; [CH2]C=C + [CH2]C(C=C)OC(F)(F)F; 323.8

- formyl: N#Cc1cccc(C(=O)NCC=O)c1; N#Cc1cccc(C(=O)N[CH]C=O)c1 + [H]; 336.7
- ethynyl: C#CCNC(=O)c1cccc(C#N)c1; C#C[CH]NC(=O)c1cccc(C#N)c1 + [H]; 344.6
- methoxycarbonyl: COC(=O)CNC(=O)c1cccc(C#N)c1; COC(=O)[CH]NC(=O)c1cccc(C#N)c1 + [H]; 354.5
- carbamoyl: N#Cc1cccc(C(=O)NCC(N)=O)c1; N#Cc1cccc(C(=O)N[CH]C(N)=O)c1 + [H]; 355.3
- methylthio: CSCNC(=O)c1cccc(C#N)c1; CS[CH]NC(=O)c1cccc(C#N)c1 + [H]; 382.5
- acetamido: CC(=O)NCNC(=O)c1cccc(C#N)c1; CC(=O)N[CH]NC(=O)c1cccc(C#N)c1 + [H]; 384.3
- aminomethyl: N#Cc1cccc(C(=O)NCCN)c1; N#Cc1cccc(C(=O)N[CH]CN)c1 + [H]; 384.9
- cyclopropyl: N#Cc1cccc(C(=O)NCC2CC2)c1; N#Cc1cccc(C(=O)N[CH]C2CC2)c1 + [H]; 385.4
- methyl: CCNC(=O)c1cccc(C#N)c1; C[CH]NC(=O)c1cccc(C#N)c1 + [H]; 387.2
- hydroxymethyl: N#Cc1cccc(C(=O)NCCO)c1; N#Cc1cccc(C(=O)N[CH]CO)c1 + [H]; 388.8
- ethyl: CCCNC(=O)c1cccc(C#N)c1; CC[CH]NC(=O)c1cccc(C#N)c1 + [H]; 388.9
- amino: N#Cc1cccc(C(=O)NCN)c1; N#Cc1cccc(C(=O)N[CH]N)c1 + [H]; 389.0
- isopropyl: CC(C)CNC(=O)c1cccc(C#N)c1; CC(C)[CH]NC(=O)c1cccc(C#N)c1 + [H]; 391.3
- H: CNC(=O)c1cccc(C#N)c1; [CH2]NC(=O)c1cccc(C#N)c1 + [H]; 391.8
- methoxy: COCNC(=O)c1cccc(C#N)c1; CO[CH]NC(=O)c1cccc(C#N)c1 + [H]; 393.0
- chloro: N#Cc1cccc(C(=O)NCCl)c1; N#Cc1cccc(C(=O)N[CH]Cl)c1 + [H]; 394.9
- tert-butyl: CC(C)(C)CNC(=O)c1cccc(C#N)c1; CC(C)(C)[CH]NC(=O)c1cccc(C#N)c1 + [H]; 395.6
- bromo: N#Cc1cccc(C(=O)NCBr)c1; N#Cc1cccc(C(=O)N[CH]Br)c1 + [H]; 400.0
- acetoxy: CC(=O)OCNC(=O)c1cccc(C#N)c1; CC(=O)O[CH]NC(=O)c1cccc(C#N)c1 + [H]; 409.3
- fluoro: N#Cc1cccc(C(=O)NCF)c1; N#Cc1cccc(C(=O)N[CH]F)c1 + [H]; 412.6